## Reaction enthalpies from bond strengths (calculated, gas phase, 298.15 K, bond dissociation enthalpies in kcal/mol, machine-learned potential, ±0.5 kcal/mol)

C#Cc1cc(C(C)C)on1 + ClCl -> Cl + C#Cc1cc(C(C)(C)Cl)on1
Broken: H-C in C#Cc1cc(C(C)C)on1 84.4, Cl-Cl in ClCl 57.8
Formed: H-Cl in Cl 103.0, C-Cl in C#Cc1cc(C(C)(C)Cl)on1 69.3
ΔH = 142.2 - 172.3 = -30.1 kcal/mol